**Computed conformers (isolated molecules, atoms numbered as in the SMILES, hydrogens last, ±0.4 kJ/mol)**

C=C[C@H]([C@@H]1CO1)[S@@](C)=O

| conformer | shape | ΔE (kJ/mol) |
| --- | --- | --- |
| 1 | C1-C2-C3-C4 -147°; C2-C3-C4-C5 35°; C2-C3-S7-C8 62° | 0.00 |
| 2 | C1-C2-C3-C4 -118°; C2-C3-C4-C5 154°; C2-C3-S7-C8 -58° | 7.10 |
| 3 | C1-C2-C3-C4 -9°; C2-C3-C4-C5 156°; C2-C3-S7-C8 71° | 8.45 |
| 4 | C1-C2-C3-C4 -147°; C2-C3-C4-C5 162°; C2-C3-S7-C8 65° | 9.58 |
| 5 | C1-C2-C3-C4 1°; C2-C3-C4-C5 -78°; C2-C3-S7-C8 -153° | 11.44 |

NC(=O)c1ccccc1C#C[C@]1(C(=O)c2conn2)S[C@@H]1O

| conformer | shape | ΔE (kJ/mol) |
| --- | --- | --- |
| 1 | H23-N1-C2-O3 -164°; N1-C2-C4-C5 38°; C11-C12-C13-O14 129°; C12-C13-C15-C16 176°; S20-C21-O22-H31 -49°; hydrogen bond O22-H···O3 1.89 Å | 0.00 |
| 2 | H23-N1-C2-O3 7°; N1-C2-C4-C5 -35°; C11-C12-C13-O14 130°; C12-C13-C15-C16 177°; S20-C21-O22-H31 -53°; hydrogen bond O22-H···O3 1.92 Å | 1.13 |
| 3 | H23-N1-C2-O3 165°; N1-C2-C4-C5 -36°; C11-C12-C13-O14 128°; C12-C13-C15-C16 -7°; S20-C21-O22-H31 -48°; hydrogen bond O22-H···O3 1.89 Å | 4.09 |
| 4 | H23-N1-C2-O3 -6°; N1-C2-C4-C5 42°; C11-C12-C13-O14 131°; C12-C13-C15-C16 -5°; S20-C21-O22-H31 -48° | 8.79 |

CC(C)(C)COCOCN

| conformer | shape | ΔE (kJ/mol) |
| --- | --- | --- |
| 1 | C1-C2-C5-O6 179°; C2-C5-O6-C7 176°; C5-O6-C7-O8 69°; O6-C7-O8-C9 70°; C7-O8-C9-N10 -85° | 0.00 |
| 2 | C1-C2-C5-O6 61°; C2-C5-O6-C7 -177°; C5-O6-C7-O8 67°; O6-C7-O8-C9 66°; C7-O8-C9-N10 173° | 2.60 |
| 3 | C1-C2-C5-O6 61°; C2-C5-O6-C7 -179°; C5-O6-C7-O8 -179°; O6-C7-O8-C9 66°; C7-O8-C9-N10 -90° | 9.54 |